**Computed geometry and vibrations (isolated molecules, Å, at the energy minimum)**

CC(=O)CC(=O)[C@@H](O)[S@@](C)=O, C6H10O4S:

21
CC(=O)CC(=O)[C@@H](O)[S@@](C)=O C6H10O4S
O 2.886 0.047 -0.195
C 1.527 0.179 -0.430
H 1.315 0.909 -1.211
H -2.673 0.355 -1.221
H -1.172 -0.262 0.738
O -0.562 -1.289 -1.323
C -0.706 0.724 0.812
C 0.782 0.527 0.845
H 0.919 -3.458 0.013
H 0.538 -2.120 1.126
S 0.909 -1.422 -1.143
C -1.210 1.582 -0.337
C 1.178 -2.445 0.308
H -2.948 2.103 -1.460
H -1.010 1.180 1.755
H 2.987 0.150 0.765
O -0.495 2.409 -0.859
H 2.229 -2.392 0.583
C -2.628 1.341 -0.756
O 1.420 0.559 1.878
H -3.285 1.326 0.113

Vibrational wavenumbers, cm⁻¹: 40, 64, 66, 106, 150, 164, 184, 204, 222, 260, 311, 316, 359, 378, 416, 456, 532, 559, 582, 668, 692, 754, 823, 874, 894, 945, 973, 992, 1041, 1095, 1130, 1189, 1196, 1212, 1268, 1317, 1337, 1358, 1400, 1424, 1433, 1457, 1473, 1476, 1485, 1748, 1776, 3042, 3048, 3051, 3099, 3105, 3116, 3156, 3165, 3168, 3660
Zero-point energy: 100.7 kcal/mol
Entropy at 298.15 K (vibrations below 60 cm^-1 counted as 60): 468.4 J/(mol K)
Rotational constants (GHz): 1.324, 0.795, 0.638

CC(=O)CC(=O)[C@@H](O)[S@](C)=O, C6H10O4S:

21
CC(=O)CC(=O)[C@@H](O)[S@](C)=O C6H10O4S
C 0.196 -0.793 1.118
O 0.821 -0.556 -1.473
C -0.810 1.752 -0.304
C 2.469 -1.822 0.154
H 3.015 -2.325 -0.640
C -1.664 0.499 -0.192
H -0.148 1.710 -2.296
C -0.735 2.378 -1.663
H -0.552 -1.853 2.492
C -1.267 -0.409 0.938
S 0.789 -1.617 -0.429
O -2.073 -0.901 1.698
H 0.807 0.106 1.223
H -2.704 0.795 -0.040
H -1.729 2.466 -2.102
H -0.259 3.351 -1.602
H 2.455 -2.425 1.058
H -1.602 -0.061 -1.127
O -0.245 2.203 0.667
O 0.348 -1.667 2.181
H 2.888 -0.834 0.337

Vibrational wavenumbers, cm⁻¹: 45, 55, 77, 103, 147, 166, 181, 209, 247, 266, 279, 337, 347, 374, 418, 461, 518, 552, 581, 689, 707, 766, 821, 879, 891, 957, 976, 994, 1042, 1089, 1129, 1181, 1192, 1206, 1260, 1315, 1333, 1353, 1399, 1430, 1436, 1459, 1469, 1476, 1486, 1761, 1776, 3042, 3048, 3055, 3072, 3110, 3117, 3156, 3168, 3170, 3660
Zero-point energy: 100.7 kcal/mol
Entropy at 298.15 K (vibrations below 60 cm^-1 counted as 60): 467.9 J/(mol K)
Rotational constants (GHz): 1.251, 0.811, 0.604

COCC1=C[C@@H]1c1ccc(Cl)cc1, C11H11ClO:

24
COCC1=C[C@@H]1c1ccc(Cl)cc1 C11H11ClO
H -2.493 2.085 0.841
H -1.828 -3.180 -2.760
C -1.434 1.978 1.026
C 0.888 -1.502 -0.451
O 0.075 -2.585 -2.457
C -0.779 0.783 0.760
C -1.307 -2.365 -2.267
H 1.871 -1.691 -2.303
H 2.358 -0.612 0.985
H 0.097 -2.684 1.343
H 0.509 -0.569 -2.297
H -1.570 -2.357 -1.206
H 1.192 3.775 2.193
C 0.588 0.640 1.001
C 0.584 -1.956 0.722
C 1.286 1.730 1.518
H -1.615 -1.416 -2.716
H 2.347 1.637 1.713
C 0.647 2.934 1.791
H -1.342 -0.052 0.363
C -0.713 3.047 1.541
C 0.857 -1.543 -1.930
C 1.306 -0.635 0.711
Cl -1.525 4.540 1.878

Vibrational wavenumbers, cm⁻¹: 28, 31, 59, 106, 128, 168, 175, 245, 268, 312, 323, 375, 415, 420, 462, 512, 591, 639, 674, 718, 733, 782, 825, 841, 851, 945, 963, 982, 983, 1000, 1028, 1031, 1057, 1115, 1121, 1143, 1164, 1186, 1193, 1227, 1248, 1292, 1317, 1322, 1377, 1398, 1443, 1474, 1485, 1499, 1518, 1529, 1620, 1645, 1829, 2987, 3002, 3066, 3084, 3086, 3147, 3175, 3178, 3208, 3210, 3282
Zero-point energy: 119.0 kcal/mol
Entropy at 298.15 K (vibrations below 60 cm^-1 counted as 60): 471.0 J/(mol K)
Rotational constants (GHz): 1.633, 0.295, 0.266

FC(F)(F)c1csc(Br)n1, C4HBrF3NS:

11
FC(F)(F)c1csc(Br)n1 C4HBrF3NS
C 0.790 0.824 0.651
F -1.644 0.605 -1.766
C -0.011 0.091 -0.168
C -0.151 -1.184 1.582
C -0.334 0.443 -1.586
H 1.304 1.744 0.433
F 0.269 1.585 -1.931
S 0.890 0.057 2.176
N -0.549 -1.055 0.360
F 0.072 -0.503 -2.433
Br -0.636 -2.607 2.682

Vibrational wavenumbers, cm⁻¹: 37, 109, 117, 209, 242, 275, 354, 364, 449, 513, 562, 591, 660, 717, 740, 791, 859, 915, 1038, 1102, 1208, 1209, 1262, 1387, 1474, 1578, 3270
Zero-point energy: 31.5 kcal/mol
Entropy at 298.15 K (vibrations below 60 cm^-1 counted as 60): 403.5 J/(mol K)
Rotational constants (GHz): 1.821, 0.397, 0.345

C[C@H]1C=C[C@H](c2ccc(N)cc2)C=C1, C13H15N:

29
C[C@H]1C=C[C@H](c2ccc(N)cc2)C=C1 C13H15N
C 1.271 -0.724 0.992
C 1.927 1.575 1.735
C 1.625 1.992 0.328
H -2.229 -2.602 -2.964
C 1.675 0.113 1.947
H -1.339 0.597 0.685
N -4.428 -1.613 -1.847
H 0.087 -2.026 -2.367
H 1.270 2.139 2.409
H 1.119 -1.772 1.225
C -1.531 -0.105 -0.116
C -0.731 -1.572 -1.821
C 1.221 1.159 -0.631
H 3.543 3.006 1.993
H 1.030 1.539 -1.628
H 1.625 -0.871 -1.095
C -2.038 -1.902 -2.160
H -4.546 -2.508 -2.291
C 3.368 1.936 2.109
C -2.839 -0.426 -0.445
H 3.579 1.667 3.144
H 1.768 3.041 0.092
H 4.067 1.402 1.466
C -0.454 -0.672 -0.798
H 1.856 -0.270 2.945
H -3.661 0.030 0.093
C -3.109 -1.333 -1.474
H -5.097 -1.489 -1.105
C 0.970 -0.308 -0.421

Vibrational wavenumbers, cm⁻¹: 25, 33, 73, 125, 175, 236, 244, 268, 284, 318, 386, 393, 416, 457, 465, 524, 543, 579, 633, 648, 657, 714, 735, 760, 803, 828, 829, 844, 876, 923, 938, 952, 960, 971, 994, 999, 1034, 1050, 1062, 1093, 1105, 1142, 1145, 1186, 1196, 1218, 1223, 1260, 1303, 1320, 1344, 1348, 1359, 1373, 1403, 1410, 1445, 1471, 1501, 1506, 1555, 1634, 1656, 1673, 1682, 1729, 2987, 3000, 3032, 3110, 3116, 3144, 3145, 3163, 3165, 3167, 3169, 3179, 3182, 3563, 3665
Zero-point energy: 155.6 kcal/mol
Entropy at 298.15 K (vibrations below 60 cm^-1 counted as 60): 461.4 J/(mol K)
Rotational constants (GHz): 2.194, 0.322, 0.314

CC(=O)N(c1ncon1)C(C)(C)C, C8H13N3O2:

26
CC(=O)N(c1ncon1)C(C)(C)C C8H13N3O2
H -1.519 0.546 -2.125
O 1.573 0.516 3.000
N 0.132 1.544 1.683
C -0.622 -1.950 -1.299
H -2.839 -0.306 -1.313
H -1.745 -0.292 1.504
H 2.849 1.650 -1.791
C -1.899 0.223 -1.160
C 2.363 1.328 -0.877
H -2.386 -1.713 0.686
H 2.085 2.200 -0.285
C 0.688 0.437 1.074
N 0.381 0.031 -0.223
H 3.048 0.724 -0.285
C 0.713 1.521 2.834
C 1.141 0.532 -1.267
H -2.092 1.098 -0.540
C -1.479 -1.143 0.878
O 0.846 0.338 -2.428
H -0.782 -1.782 1.419
H 0.592 2.203 3.658
H -0.228 -1.692 -2.276
H -1.552 -2.504 -1.427
H 0.092 -2.592 -0.783
C -0.905 -0.703 -0.466
N 1.546 -0.214 1.811

Vibrational wavenumbers, cm⁻¹: 30, 43, 97, 113, 132, 168, 204, 228, 256, 295, 319, 334, 362, 373, 408, 424, 444, 512, 514, 612, 631, 635, 779, 826, 912, 915, 944, 946, 951, 959, 971, 974, 1032, 1061, 1064, 1076, 1100, 1143, 1244, 1273, 1279, 1310, 1342, 1383, 1400, 1403, 1408, 1430, 1480, 1483, 1494, 1499, 1503, 1505, 1518, 1536, 1550, 1593, 1754, 3041, 3042, 3046, 3055, 3112, 3115, 3126, 3130, 3131, 3153, 3167, 3176, 3273
Zero-point energy: 134.0 kcal/mol
Entropy at 298.15 K (vibrations below 60 cm^-1 counted as 60): 470.8 J/(mol K)
Rotational constants (GHz): 1.215, 0.710, 0.553